Dissociation curves (calculated, gas phase, molecules kept rigid in the shapes that they have in contact, zero with the same shapes far apart, ±0.1 kcal/mol):

**methane, C and toluene, Cc1ccccc1, C···C**

| distance (Å) | interaction energy (kcal/mol) |
| --- | --- |
| 3.34 | -0.7 |
| 3.54 | -1.4 |
| 3.74 | -1.6 |
| 3.94 | -1.5 |
| 4.14 | -1.3 |
| 4.44 | -1.0 |
| 4.74 | -0.7 |
| 5.24 | -0.4 |
| 5.74 | -0.2 |
| 6.74 | -0.1 |
| 7.74 | 0.0 |
| 9.74 | 0.0 |

**O=CC[SiH3] and chloromethane, CCl, Si···Cl**

| distance (Å) | interaction energy (kcal/mol) |
| --- | --- |
| 3.36 | -3.0 |
| 3.56 | -4.4 |
| 3.76 | -4.8 |
| 3.96 | -4.6 |
| 4.16 | -4.1 |
| 4.46 | -3.3 |
| 4.76 | -2.5 |
| 5.26 | -1.7 |
| 5.76 | -1.1 |
| 6.76 | -0.5 |
| 7.76 | -0.3 |
| 9.76 | -0.1 |

**C#C[C@@H](Cl)CBr and pyridine, c1ccncc1, Br···C**

| distance (Å) | interaction energy (kcal/mol) |
| --- | --- |
| 3.55 | -3.3 |
| 3.75 | -5.7 |
| 3.95 | -6.3 |
| 4.15 | -5.9 |
| 4.35 | -5.3 |
| 4.65 | -4.1 |
| 4.95 | -3.1 |
| 5.45 | -1.9 |
| 5.95 | -1.2 |
| 6.95 | -0.5 |
| 7.95 | -0.3 |
| 9.95 | -0.1 |

**C/C=C/CS and methanethiol, CS, S···S**

| distance (Å) | interaction energy (kcal/mol) |
| --- | --- |
| 3.72 | -3.2 |
| 3.92 | -4.1 |
| 4.12 | -4.3 |
| 4.32 | -4.2 |
| 4.52 | -3.9 |
| 4.82 | -3.3 |
| 5.12 | -2.7 |
| 5.62 | -1.9 |
| 6.12 | -1.3 |
| 7.12 | -0.5 |
| 8.12 | -0.2 |
| 10.12 | 0.0 |

**toluene, Cc1ccccc1 and sulfur dioxide, O=S=O, C···S**

| distance (Å) | interaction energy (kcal/mol) |
| --- | --- |
| 2.84 | -3.0 |
| 3.04 | -4.9 |
| 3.24 | -5.4 |
| 3.44 | -5.1 |
| 3.64 | -4.5 |
| 3.94 | -3.5 |
| 4.24 | -2.7 |
| 4.74 | -1.7 |
| 5.24 | -1.0 |
| 6.24 | -0.5 |
| 7.24 | -0.2 |
| 9.24 | -0.1 |

**CBSC and hydrogen chloride, Cl, S···Cl**

| distance (Å) | interaction energy (kcal/mol) |
| --- | --- |
| 3.28 | -1.5 |
| 3.48 | -3.3 |
| 3.68 | -3.8 |
| 3.88 | -3.5 |
| 4.08 | -3.1 |
| 4.38 | -2.3 |
| 4.68 | -1.6 |
| 5.18 | -0.9 |
| 5.68 | -0.5 |
| 6.68 | -0.2 |
| 7.68 | -0.1 |
| 9.68 | 0.0 |